**Enthalpies of homolysis of CC(CCO)CC1CC1 (computed, gas phase, 298.15 K, ±2 kJ/mol)**

bond: radicals formed, enthalpy of homolysis (kJ/mol)
C-H: CC(CCO)CC1[CH]C1 + [H], 454.5
C-H: CC(CCO)C[C]1CC1 + [H], 441.4
O-H: CC(CC[O])CC1CC1 + [H], 438.4
C-H: [CH2]C(CCO)CC1CC1 + [H], 424.6
C-H: CC([CH]CO)CC1CC1 + [H], 412.7
C-C: [CH2]C(C)CCO + [CH]1CC1, 409.1
C-H: CC([CH]C1CC1)CCO + [H], 404.2
C-H: C[C](CCO)CC1CC1 + [H], 403.1
C-H: CC(C[CH]O)CC1CC1 + [H], 394.3
C-O: [CH2]CC(C)CC1CC1 + [OH], 390.9
C-C: [CH3] + OCC[CH]CC1CC1, 365.9
C-C: C[CH]CC1CC1 + [CH2]CO, 365.4
C-C: [CH2]C(C)CC1CC1 + [CH2]O, 359.9
C-C: C[CH]CCO + [CH2]C1CC1, 352.0